**Conformers (calculated, gas phase, atoms numbered as in the SMILES, hydrogens last, from a machine-learned potential, ±0.1 kcal/mol)**

C1CCO[C@H](CN[C@@H]2CCOC2)CC1

| conformer | shape | energy above the lowest (kcal/mol) |
| --- | --- | --- |
| 1 | O4-C5-C6-N7 -62°; C5-C6-N7-C8 175°; C6-N7-C8-C9 -172° | 0.00 |
| 2 | O4-C5-C6-N7 56°; C5-C6-N7-C8 69°; C6-N7-C8-C9 -172° | 0.17 |
| 3 | O4-C5-C6-N7 57°; C5-C6-N7-C8 -171°; C6-N7-C8-C9 -71° | 1.21 |
| 4 | O4-C5-C6-N7 172°; C5-C6-N7-C8 -173°; C6-N7-C8-C9 -65° | 1.56 |
| 5 | O4-C5-C6-N7 167°; C5-C6-N7-C8 -177°; C6-N7-C8-C9 -174° | 1.77 |

CC(O)(O)Oc1ccccc1

| conformer | shape | energy above the lowest (kcal/mol) |
| --- | --- | --- |
| 1 | C1-C2-O3-H15 165°; C1-C2-O4-H16 94°; C1-C2-O5-C6 48°; C2-O5-C6-C7 45° | 0.00 |
| 2 | C1-C2-O3-H15 178°; C1-C2-O4-H16 73°; C1-C2-O5-C6 -175°; C2-O5-C6-C7 -88° | 0.26 |
| 3 | C1-C2-O3-H15 -70°; C1-C2-O4-H16 -171°; C1-C2-O5-C6 -161°; C2-O5-C6-C7 -44° | 0.50 |
| 4 | C1-C2-O3-H15 -174°; C1-C2-O4-H16 -60°; C1-C2-O5-C6 -50°; C2-O5-C6-C7 116° | 1.02 |

CC#Cc1cccc(/C=C/N)c1

| conformer | shape | energy above the lowest (kcal/mol) |
| --- | --- | --- |
| 1 | C7-C8-C9-C10 162°; C9-C10-N11-H21 17° | 0.00 |
| 2 | C7-C8-C9-C10 163°; C9-C10-N11-H21 17° | 0.00 |
| 3 | C7-C8-C9-C10 17°; C9-C10-N11-H21 -149° | 0.03 |
| 4 | C7-C8-C9-C10 17°; C9-C10-N11-H21 -17° | 0.04 |

CC#Cc1cccc(/C=C\N)c1

| conformer | shape | energy above the lowest (kcal/mol) |
| --- | --- | --- |
| 1 | C7-C8-C9-C10 -148°; C9-C10-N11-H21 22° | 0.00 |
| 2 | C7-C8-C9-C10 -149°; C9-C10-N11-H21 23° | 0.00 |
| 3 | C7-C8-C9-C10 -33°; C9-C10-N11-H21 -154° | 0.12 |
| 4 | C7-C8-C9-C10 -44°; C9-C10-N11-H21 155° | 1.48 |